# Calculated effects of one substituent (isolated molecules, 298.15 K, machine-learned potential, ±0.02 eV)

## Bond dissociation enthalpy

| substituent | molecule | product | bond dissociation enthalpy (eV) |
| --- | --- | --- | --- |
| tert-butyl | CC(N)CC(C)(C)C | CC([NH])CC(C)(C)C + [H] | 4.310 |
| benzyl | CC(N)CCc1ccccc1 | CC([NH])CCc1ccccc1 + [H] | 4.343 |
| aminomethyl | CC(N)CCN | CC([NH])CCN + [H] | 4.348 |
| methyl | CCC(C)N | CCC(C)[NH] + [H] | 4.349 |
| isopropyl | CC(C)CC(C)N | CC(C)CC(C)[NH] + [H] | 4.353 |
| amino | CC(N)CN | CC([NH])CN + [H] | 4.360 |
| acetamido | CC(=O)NCC(C)N | CC(=O)NCC(C)[NH] + [H] | 4.361 |
| dimethylamino | CC(N)CN(C)C | CC([NH])CN(C)C + [H] | 4.367 |
| cyclopropyl | CC(N)CC1CC1 | CC([NH])CC1CC1 + [H] | 4.367 |
| H | CC(C)N | CC(C)[NH] + [H] | 4.369 |
| methylsulfonyl | CC(N)CS(C)(=O)=O | CC([NH])CS(C)(=O)=O + [H] | 4.372 |
| nitro | CC(N)C[N+](=O)[O-] | CC([NH])C[N+](=O)[O-] + [H] | 4.372 |
| carbamoyl | CC(N)CC(N)=O | CC([NH])CC(N)=O + [H] | 4.372 |
| ethyl | CCCC(C)N | CCCC(C)[NH] + [H] | 4.373 |
| vinyl | C=CCC(C)N | C=CCC(C)[NH] + [H] | 4.376 |
| methylthio | CSCC(C)N | CSCC(C)[NH] + [H] | 4.376 |
| hydroxy | CC(N)CO | CC([NH])CO + [H] | 4.377 |
| methoxy | COCC(C)N | COCC(C)[NH] + [H] | 4.379 |
| phenyl | CC(N)Cc1ccccc1 | CC([NH])Cc1ccccc1 + [H] | 4.379 |
| mercapto | CC(N)CS | CC([NH])CS + [H] | 4.380 |
| hydroxymethyl | CC(N)CCO | CC([NH])CCO + [H] | 4.384 |
| ethynyl | C#CCC(C)N | C#CCC(C)[NH] + [H] | 4.384 |
| acetoxy | CC(=O)OCC(C)N | CC(=O)OCC(C)[NH] + [H] | 4.390 |
| cyano | CC(N)CC#N | CC([NH])CC#N + [H] | 4.397 |
| fluoro | CC(N)CF | CC([NH])CF + [H] | 4.398 |
| acetyl | CC(=O)CC(C)N | CC(=O)CC(C)[NH] + [H] | 4.404 |
| chloro | CC(N)CCl | CC([NH])CCl + [H] | 4.404 |
| trifluoromethyl | CC(N)CC(F)(F)F | CC([NH])CC(F)(F)F + [H] | 4.408 |
| methoxycarbonyl | COC(=O)CC(C)N | COC(=O)CC(C)[NH] + [H] | 4.408 |
| bromo | CC(N)CBr | CC([NH])CBr + [H] | 4.408 |
| formyl | CC(N)CC=O | CC([NH])CC=O + [H] | 4.408 |
| carboxy | CC(N)CC(=O)O | CC([NH])CC(=O)O + [H] | 4.414 |

## Deprotonation enthalpy

| substituent | molecule | product | deprotonation enthalpy (eV) |
| --- | --- | --- | --- |
| carboxy | CC(=O)CC(O)CC(=O)O | CC(=O)[CH-]C(O)CC(=O)O | 14.797 |
| nitro | CC(=O)CC(O)C[N+](=O)[O-] | CC(=O)[CH-]C(O)C[N+](=O)[O-] | 14.937 |
| methylsulfonyl | CC(=O)CC(O)CS(C)(=O)=O | CC(=O)[CH-]C(O)CS(C)(=O)=O | 14.991 |
| cyano | CC(=O)CC(O)CC#N | CC(=O)[CH-]C(O)CC#N | 15.055 |
| carbamoyl | CC(=O)CC(O)CC(N)=O | CC(=O)[CH-]C(O)CC(N)=O | 15.080 |
| acetamido | CC(=O)CC(O)CNC(C)=O | CC(=O)[CH-]C(O)CNC(C)=O | 15.145 |
| acetyl | CC(=O)CC(O)CC(C)=O | CC(=O)[CH-]C(O)CC(C)=O | 15.176 |
| bromo | CC(=O)CC(O)CBr | CC(=O)[CH-]C(O)CBr | 15.180 |
| trifluoromethyl | CC(=O)CC(O)CC(F)(F)F | CC(=O)[CH-]C(O)CC(F)(F)F | 15.184 |
| formyl | CC(=O)CC(O)CC=O | CC(=O)[CH-]C(O)CC=O | 15.197 |
| hydroxy | CC(=O)CC(O)CO | CC(=O)[CH-]C(O)CO | 15.205 |
| mercapto | CC(=O)CC(O)CS | CC(=O)[CH-]C(O)CS | 15.205 |
| hydroxymethyl | CC(=O)CC(O)CCO | CC(=O)[CH-]C(O)CCO | 15.206 |
| chloro | CC(=O)CC(O)CCl | CC(=O)[CH-]C(O)CCl | 15.224 |
| fluoro | CC(=O)CC(O)CF | CC(=O)[CH-]C(O)CF | 15.248 |
| acetoxy | CC(=O)CC(O)COC(C)=O | CC(=O)[CH-]C(O)COC(C)=O | 15.263 |
| methylthio | CSCC(O)CC(C)=O | CSCC(O)[CH-]C(C)=O | 15.289 |
| amino | CC(=O)CC(O)CN | CC(=O)[CH-]C(O)CN | 15.291 |
| methoxycarbonyl | COC(=O)CC(O)CC(C)=O | COC(=O)CC(O)[CH-]C(C)=O | 15.327 |
| ethynyl | C#CCC(O)CC(C)=O | C#CCC(O)[CH-]C(C)=O | 15.360 |
| phenyl | CC(=O)CC(O)Cc1ccccc1 | CC(=O)[CH-]C(O)Cc1ccccc1 | 15.371 |
| aminomethyl | CC(=O)CC(O)CCN | CC(=O)[CH-]C(O)CCN | 15.388 |
| benzyl | CC(=O)CC(O)CCc1ccccc1 | CC(=O)[CH-]C(O)CCc1ccccc1 | 15.407 |
| vinyl | C=CCC(O)CC(C)=O | C=CCC(O)[CH-]C(C)=O | 15.411 |
| tert-butyl | CC(=O)CC(O)CC(C)(C)C | CC(=O)[CH-]C(O)CC(C)(C)C | 15.423 |
| isopropyl | CC(=O)CC(O)CC(C)C | CC(=O)[CH-]C(O)CC(C)C | 15.463 |
| methoxy | COCC(O)CC(C)=O | COCC(O)[CH-]C(C)=O | 15.478 |
| ethyl | CCCC(O)CC(C)=O | CCCC(O)[CH-]C(C)=O | 15.478 |
| methyl | CCC(O)CC(C)=O | CCC(O)[CH-]C(C)=O | 15.490 |
| cyclopropyl | CC(=O)CC(O)CC1CC1 | CC(=O)[CH-]C(O)CC1CC1 | 15.494 |
| dimethylamino | CC(=O)CC(O)CN(C)C | CC(=O)[CH-]C(O)CN(C)C | 15.515 |
| H | CC(=O)CC(C)O | CC(=O)[CH-]C(C)O | 15.518 |

## Proton affinity

| substituent | molecule | product | proton affinity (eV) |
| --- | --- | --- | --- |
| nitro | C#Cc1cncc([N+](=O)[O-])c1 | C#Cc1c[nH+]cc([N+](=O)[O-])c1 | 9.002 |
| cyano | C#Cc1cncc(C#N)c1 | C#Cc1c[nH+]cc(C#N)c1 | 9.020 |
| trifluoromethyl | C#Cc1cncc(C(F)(F)F)c1 | C#Cc1c[nH+]cc(C(F)(F)F)c1 | 9.197 |
| methylsulfonyl | C#Cc1cncc(S(C)(=O)=O)c1 | C#Cc1c[nH+]cc(S(C)(=O)=O)c1 | 9.235 |
| fluoro | C#Cc1cncc(F)c1 | C#Cc1c[nH+]cc(F)c1 | 9.292 |
| formyl | C#Cc1cncc(C=O)c1 | C#Cc1c[nH+]cc(C=O)c1 | 9.328 |
| chloro | C#Cc1cncc(Cl)c1 | C#Cc1c[nH+]cc(Cl)c1 | 9.333 |
| bromo | C#Cc1cncc(Br)c1 | C#Cc1c[nH+]cc(Br)c1 | 9.357 |
| carboxy | C#Cc1cncc(C(=O)O)c1 | C#Cc1c[nH+]cc(C(=O)O)c1 | 9.388 |
| acetyl | C#Cc1cncc(C(C)=O)c1 | C#Cc1c[nH+]cc(C(C)=O)c1 | 9.458 |
| carbamoyl | C#Cc1cncc(C(N)=O)c1 | C#Cc1c[nH+]cc(C(N)=O)c1 | 9.472 |
| ethynyl | C#Cc1cncc(C#C)c1 | C#Cc1c[nH+]cc(C#C)c1 | 9.484 |
| methoxycarbonyl | C#Cc1cncc(C(=O)OC)c1 | C#Cc1c[nH+]cc(C(=O)OC)c1 | 9.502 |
| mercapto | C#Cc1cncc(S)c1 | C#Cc1c[nH+]cc(S)c1 | 9.516 |
| H | 3-ethynylpyridine (C#Cc1cccnc1) | C#Cc1ccc[nH+]c1 | 9.553 |
| hydroxy | C#Cc1cncc(O)c1 | C#Cc1c[nH+]cc(O)c1 | 9.570 |
| acetoxy | C#Cc1cncc(OC(C)=O)c1 | C#Cc1c[nH+]cc(OC(C)=O)c1 | 9.617 |
| vinyl | C#Cc1cncc(C=C)c1 | C#Cc1c[nH+]cc(C=C)c1 | 9.646 |
| methylthio | C#Cc1cncc(SC)c1 | C#Cc1c[nH+]cc(SC)c1 | 9.684 |
| methyl | C#Cc1cncc(C)c1 | C#Cc1c[nH+]cc(C)c1 | 9.692 |
| methoxy | C#Cc1cncc(OC)c1 | C#Cc1c[nH+]cc(OC)c1 | 9.703 |
| ethyl | C#Cc1cncc(CC)c1 | C#Cc1c[nH+]cc(CC)c1 | 9.723 |
| phenyl | C#Cc1cncc(-c2ccccc2)c1 | C#Cc1c[nH+]cc(-c2ccccc2)c1 | 9.737 |
| hydroxymethyl | C#Cc1cncc(CO)c1 | C#Cc1c[nH+]cc(CO)c1 | 9.751 |
| isopropyl | C#Cc1cncc(C(C)C)c1 | C#Cc1c[nH+]cc(C(C)C)c1 | 9.756 |
| cyclopropyl | C#Cc1cncc(C2CC2)c1 | C#Cc1c[nH+]cc(C2CC2)c1 | 9.771 |
| acetamido | C#Cc1cncc(NC(C)=O)c1 | C#Cc1c[nH+]cc(NC(C)=O)c1 | 9.775 |
| amino | C#Cc1cncc(N)c1 | C#Cc1c[nH+]cc(N)c1 | 9.803 |
| tert-butyl | C#Cc1cncc(C(C)(C)C)c1 | C#Cc1c[nH+]cc(C(C)(C)C)c1 | 9.812 |
| benzyl | C#Cc1cncc(Cc2ccccc2)c1 | C#Cc1c[nH+]cc(Cc2ccccc2)c1 | 9.815 |
| aminomethyl | C#Cc1cncc(CN)c1 | C#Cc1c[nH+]cc(CN)c1 | 9.819 |
| dimethylamino | C#Cc1cncc(N(C)C)c1 | C#Cc1c[nH+]cc(N(C)C)c1 | 10.011 |